# Reaction enthalpies from bond strengths, computed (isolated molecules, 298.15 K, bond dissociation enthalpies in kcal/mol, ±0.5 kcal/mol)

CCC1CC(=O)N(C2CC2)C1 + chlorine (ClCl) → hydrogen chloride (Cl) + CCC1CC(=O)N(C2(Cl)CC2)C1
Broken: H-C in CCC1CC(=O)N(C2CC2)C1 101.2, Cl-Cl in chlorine (ClCl) 57.8
Formed: H-Cl in hydrogen chloride (Cl) 103.0, C-Cl in CCC1CC(=O)N(C2(Cl)CC2)C1 86.8
ΔH = 159.0 - 189.8 = -30.8 kcal/mol

CCC1CC(=O)N(CO)C1 + water (O) → CCC1CC(=O)N(O)C1 + methanol (CO)
Broken: N-C in CCC1CC(=O)N(CO)C1 96.2, O-H in water (O) 118.6
Formed: N-O in CCC1CC(=O)N(O)C1 69.8, C-H in methanol (CO) 96.0
ΔH = 214.8 - 165.8 = 49.0 kcal/mol

CCC1CC(=O)N(Cl)C1 + hydrogen peroxide (OO) → water (O) + O=C1CC(CCO)CN1Cl
Broken: H-C in CCC1CC(=O)N(Cl)C1 101.5, O-O in hydrogen peroxide (OO) 50.1
Formed: H-O in water (O) 118.6, C-O in O=C1CC(CCO)CN1Cl 94.4
ΔH = 151.6 - 213.0 = -61.4 kcal/mol